Electron affinities of radicals (computed, gas phase, 298.15 K, ±0.5 kcal/mol):

{"radical": "C=CC(C)[CH]C#N", "anion": "C=CC(C)[CH-]C#N", "electron_affinity_kcal_per_mol": 36.0}
{"radical": "CNC(=O)[CH]Cc1ccccc1", "anion": "CNC(=O)[CH-]Cc1ccccc1", "electron_affinity_kcal_per_mol": 36.9}
{"radical": "NC#CC[CH]C(=O)O", "anion": "NC#CC[CH-]C(=O)O", "electron_affinity_kcal_per_mol": 40.4}
{"radical": "[O]C1CCCCCC1C(F)(F)F", "anion": "[O-]C1CCCCCC1C(F)(F)F", "electron_affinity_kcal_per_mol": 55.0}
{"radical": "C[N]C(=O)CCc1ccccc1", "anion": "C[N-]C(=O)CCc1ccccc1", "electron_affinity_kcal_per_mol": 63.1}
{"radical": "NC#CCCC([O])=O", "anion": "NC#CCCC(=O)[O-]", "electron_affinity_kcal_per_mol": 79.3}